Conformers of C#CCC[SiH2]C(=C)C, computed (isolated molecules, atoms numbered as in the SMILES, hydrogens last, ±0.4 kJ/mol)

| conformer | shape | ΔE (kJ/mol) |
| --- | --- | --- |
| 1 | C2-C3-C4-Si5 178°; C3-C4-Si5-C6 -57°; C4-Si5-C6-C7 119° | 0.00 |
| 2 | C2-C3-C4-Si5 -63°; C3-C4-Si5-C6 -50°; C4-Si5-C6-C7 115° | 0.61 |
| 3 | C2-C3-C4-Si5 -180°; C3-C4-Si5-C6 178°; C4-Si5-C6-C7 119° | 1.97 |
| 4 | C2-C3-C4-Si5 71°; C3-C4-Si5-C6 -65°; C4-Si5-C6-C7 125° | 2.28 |
| 5 | C2-C3-C4-Si5 -66°; C3-C4-Si5-C6 -177°; C4-Si5-C6-C7 118° | 3.54 |